**Reaction enthalpies from bond strengths (computed, gas phase, 298.15 K, bond dissociation enthalpies in kcal/mol, ±0.6 kcal/mol)**

CC(C)c1nc2ccc(C3CC3)cc2[nH]1 + Br → BrC1CC1 + CC(C)c1nc2ccccc2[nH]1
Broken: C-C in CC(C)c1nc2ccc(C3CC3)cc2[nH]1 112.4, Br-H in Br 87.2
Formed: C-Br in BrC1CC1 77.5, C-H in CC(C)c1nc2ccccc2[nH]1 113.0
ΔH = 199.6 - 190.5 = 9.1 kcal/mol

COC(=O)c1cocc1F + OO → COC(=O)O + Oc1cocc1F
Broken: C-C in COC(=O)c1cocc1F 114.2, O-O in OO 50.1
Formed: C-O in COC(=O)O 111.9, C-O in Oc1cocc1F 113.7
ΔH = 164.3 - 225.6 = -61.3 kcal/mol